## Reaction enthalpies from bond strengths, calculated (isolated molecules, 298.15 K, bond dissociation enthalpies in kcal/mol, ±0.6 kcal/mol)

N#CCSC(=O)CCF + C -> CCC#N + O=C(S)CCF; broken C-S in N#CCSC(=O)CCF 67.3, C-H in C 104.7; formed C-C in CCC#N 83.7, S-H in O=C(S)CCF 88.9; ΔH 172.0 - 172.6 = -0.6 kcal/mol

N#Cc1ccc(CC(=O)SCCC(=O)O)cc1 + O -> O=C(O)CO + CSC(=O)Cc1ccc(C#N)cc1; broken C-C in N#Cc1ccc(CC(=O)SCCC(=O)O)cc1 81.5, O-H in O 118.6; formed C-O in O=C(O)CO 90.6, C-H in CSC(=O)Cc1ccc(C#N)cc1 95.9; ΔH 200.1 - 186.5 = 13.6 kcal/mol